A distorted molecule, calculated positions (Å) and forces (eV/Å, ±0.009). Atoms in the order of the SMILES, hydrogens last

CC#CC/N=C(\CCC)OC

Energy above the relaxed shape: 0.867 eV

C1: at (-1.880, 1.983, -2.420); force (-1.365, -1.052, -6.232)
C2: at (-0.669, 1.301, -2.267); force (1.520, -0.537, 1.296)
C3: at (0.366, 0.768, -1.951); force (0.167, -0.111, -0.057)
C4: at (1.612, 0.123, -1.529); force (-0.020, -0.043, -0.105)
N5: at (1.821, 0.193, -0.086); force (-0.011, 0.005, 0.024)
C6: at (1.173, -0.601, 0.662); force (-0.001, -0.008, -0.026)
C7: at (0.167, -1.661, 0.301); force (-0.005, 0.030, -0.028)
C8: at (-1.117, -1.565, 1.126); force (0.004, -0.011, 0.018)
C9: at (-1.848, -0.247, 0.913); force (0.012, -0.009, 0.025)
O10: at (1.362, -0.569, 1.997); force (-0.006, -0.009, 0.006)
C11: at (2.307, 0.390, 2.465); force (-0.006, 0.025, 0.013)
H12: at (-2.749, 1.551, -2.039); force (-1.117, -0.532, 1.327)
H13: at (-2.155, 1.787, -3.683); force (0.592, 0.517, 3.058)
H14: at (-1.871, 3.022, -2.456); force (0.202, 1.751, 0.707)
H15: at (2.450, 0.632, -2.001); force (0.011, 0.006, -0.006)
H16: at (1.626, -0.908, -1.893); force (0.015, -0.007, -0.001)
H17: at (0.638, -2.632, 0.468); force (0.009, -0.014, 0.006)
H18: at (-0.073, -1.585, -0.759); force (0.005, -0.002, 0.014)
H19: at (-1.764, -2.397, 0.846); force (-0.005, 0.000, -0.007)
H20: at (-0.872, -1.691, 2.179); force (-0.006, 0.005, 0.002)
H21: at (-2.119, -0.120, -0.135); force (-0.005, 0.006, -0.019)
H22: at (-1.219, 0.598, 1.194); force (-0.006, 0.002, -0.003)
H23: at (-2.758, -0.205, 1.510); force (0.002, 0.001, -0.001)
H24: at (2.328, 0.272, 3.543); force (-0.004, -0.001, -0.001)
H25: at (1.997, 1.396, 2.191); force (0.003, -0.008, 0.001)
H26: at (3.288, 0.201, 2.036); force (0.015, -0.004, -0.008)